# Vibrations, computed (isolated molecules, harmonic)

## Nc1ccc(CC(=O)C(=O)CS)cc1, C10H11NO2S

Frequencies (harmonic, cm-1): 18, 28, 49, 72, 81, 137, 160, 204, 240, 283, 295, 328, 372, 406, 416, 417, 484, 510, 538, 544, 618, 651, 674, 706, 737, 765, 791, 831, 834, 852, 870, 935, 958, 974, 989, 1034, 1066, 1098, 1145, 1157, 1201, 1209, 1226, 1253, 1294, 1308, 1327, 1348, 1360, 1450, 1470, 1474, 1557, 1634, 1656, 1674, 1756, 1765, 2708, 3078, 3099, 3143, 3167, 3171, 3172, 3183, 3191, 3569, 3672
Zero-point energy: 505 kJ/mol
Entropy at 298.15 K (vibrations below 60 cm^-1 counted as 60): 498.4 J/(mol K)
Rotational constants (GHz): 0.936, 0.411, 0.369

## CC(=O)NC=C=CCOC(C)=O, C8H11NO3

Frequencies (harmonic, cm-1): 19, 22, 40, 42, 63, 87, 98, 136, 156, 258, 296, 309, 334, 406, 477, 492, 522, 575, 609, 618, 629, 666, 800, 856, 911, 949, 987, 997, 1010, 1058, 1064, 1073, 1085, 1129, 1200, 1254, 1273, 1299, 1317, 1388, 1406, 1414, 1439, 1480, 1481, 1488, 1491, 1498, 1564, 1760, 1799, 2034, 3058, 3067, 3082, 3141, 3143, 3152, 3154, 3165, 3183, 3207, 3656
Zero-point energy: 481 kJ/mol
Entropy at 298.15 K (vibrations below 60 cm^-1 counted as 60): 503.5 J/(mol K)
Rotational constants (GHz): 2.587, 0.275, 0.258

## ONc1[nH]cnc1C(F)(F)F, C4H4F3N3O

Frequencies (harmonic, cm-1): 30, 61, 139, 157, 209, 294, 341, 378, 399, 424, 516, 545, 572, 616, 657, 715, 745, 769, 824, 902, 951, 1034, 1082, 1108, 1154, 1196, 1222, 1293, 1375, 1380, 1403, 1472, 1512, 1563, 1661, 3273, 3538, 3673, 3822
Zero-point energy: 257 kJ/mol
Entropy at 298.15 K (vibrations below 60 cm^-1 counted as 60): 407.6 J/(mol K)
Rotational constants (GHz): 1.704, 0.909, 0.668

## C[C@H]1[C@H](C(=O)[C@@H](C(F)F)[N+](=O)[O-])COC[C@]1(P(C)C)C(C)(C)C, C15H26F2NO4P

Frequencies (harmonic, cm-1): 29, 34, 51, 62, 69, 76, 91, 103, 106, 131, 139, 148, 176, 190, 215, 222, 231, 249, 258, 262, 285, 292, 298, 308, 314, 325, 331, 334, 355, 363, 372, 379, 402, 419, 425, 446, 466, 518, 535, 547, 560, 596, 613, 635, 680, 697, 712, 715, 789, 804, 842, 853, 879, 883, 914, 934, 946, 953, 957, 961, 964, 971, 1007, 1014, 1021, 1040, 1043, 1061, 1091, 1106, 1138, 1139, 1146, 1154, 1163, 1196, 1199, 1244, 1252, 1258, 1267, 1270, 1298, 1308, 1313, 1325, 1328, 1355, 1363, 1380, 1389, 1390, 1398, 1404, 1414, 1427, 1429, 1436, 1438, 1471, 1481, 1485, 1492, 1495, 1498, 1499, 1503, 1507, 1519, 1519, 1524, 1532, 1535, 1616, 1766, 2998, 3015, 3033, 3034, 3035, 3036, 3038, 3042, 3056, 3102, 3104, 3108, 3111, 3113, 3114, 3115, 3118, 3124, 3128, 3132, 3138, 3140, 3142, 3142, 3149, 3165
Zero-point energy: 1074 kJ/mol
Entropy at 298.15 K (vibrations below 60 cm^-1 counted as 60): 696.3 J/(mol K)
Rotational constants (GHz): 0.419, 0.159, 0.149